A relaxed molecule, computed positions (Å). Atoms in the order of the SMILES, hydrogens last

# C=CCCSCC

19
C=CCCSCC
C -0.518 -2.865 -1.009
C 0.052 -1.812 -1.594
C -0.224 -0.387 -1.229
C 1.030 0.291 -0.680
S 0.841 2.054 -0.341
C -0.418 2.040 0.957
C -0.005 1.311 2.224
H -1.252 -2.737 -0.223
H -0.271 -3.875 -1.299
H 0.785 -1.976 -2.377
H -1.024 -0.354 -0.489
H -0.564 0.172 -2.103
H 1.833 0.242 -1.416
H 1.383 -0.226 0.212
H -0.590 3.097 1.162
H -1.348 1.640 0.557
H -0.779 1.412 2.986
H 0.143 0.249 2.041
H 0.925 1.720 2.616

Bonds of each atom but hydrogen, with their lengths:
C1: C2 1.333, H8 1.083, H9 1.079
C2: C1 1.333, C3 1.497, H10 1.085
C3: C2 1.497, C4 1.528, H11 1.090, H12 1.092
C4: C3 1.528, S5 1.805, H13 1.090, H14 1.090
S5: C4 1.805, C6 1.808
C6: S5 1.808, C7 1.519, H15 1.090, H16 1.089
C7: C6 1.519, H17 1.091, H18 1.088, H19 1.089

Angles: C1–C2–C3 124°, C2–C3–C4 111°, C3–C4–S5 115°, C4–S5–C6 102°, S5–C6–C7 114°